**Conformers, calculated (isolated molecules, atoms numbered as in the SMILES, hydrogens last, ±0.1 kcal/mol)**

CNc1nc(C#N)c[nH]1:

| conformer | shape | relative energy (kcal/mol) |
| --- | --- | --- |
| 1 | C1-N2-C3-N4 8° | 0.00 |
| 2 | C1-N2-C3-N4 -153° | 0.60 |

O=C(OC[SiH3])OCc1ccncc1:

| conformer | shape | relative energy (kcal/mol) |
| --- | --- | --- |
| 1 | O1-C2-O3-C4 0°; C2-O3-C4-Si5 -178°; O1-C2-O6-C7 4°; C2-O6-C7-C8 83°; O6-C7-C8-C9 79° | 0.00 |
| 2 | O1-C2-O3-C4 2°; C2-O3-C4-Si5 84°; O1-C2-O6-C7 -5°; C2-O6-C7-C8 -83°; O6-C7-C8-C9 98° | 0.33 |
| 3 | O1-C2-O3-C4 0°; C2-O3-C4-Si5 174°; O1-C2-O6-C7 -1°; C2-O6-C7-C8 174°; O6-C7-C8-C9 -16° | 0.37 |
| 4 | O1-C2-O3-C4 -2°; C2-O3-C4-Si5 -88°; O1-C2-O6-C7 -3°; C2-O6-C7-C8 -82°; O6-C7-C8-C9 103° | 0.45 |
| 5 | O1-C2-O3-C4 -1°; C2-O3-C4-Si5 -87°; O1-C2-O6-C7 0°; C2-O6-C7-C8 179°; O6-C7-C8-C9 -9° | 0.73 |

COC(=O)[C@@H]1CC[C@H](CCl)CC1:

| conformer | shape | relative energy (kcal/mol) |
| --- | --- | --- |
| 1 | C1-O2-C3-O4 0°; O2-C3-C5-C6 -48°; C7-C8-C9-Cl10 173°; C3 on C5 axial; C9 on C8 equatorial | 0.00 |
| 2 | C1-O2-C3-O4 0°; O2-C3-C5-C6 -45°; C7-C8-C9-Cl10 -62°; C3 on C5 axial; C9 on C8 equatorial | 0.36 |
| 3 | C1-O2-C3-O4 1°; O2-C3-C5-C6 -160°; C7-C8-C9-Cl10 173°; C3 on C5 equatorial; C9 on C8 axial | 0.88 |
| 4 | C1-O2-C3-O4 1°; O2-C3-C5-C6 -156°; C7-C8-C9-Cl10 65°; C3 on C5 equatorial; C9 on C8 axial | 1.05 |
| 5 | C1-O2-C3-O4 0°; O2-C3-C5-C6 62°; C7-C8-C9-Cl10 174°; C3 on C5 equatorial; C9 on C8 axial | 1.58 |

COC(=O)[C@@H]1CC[C@@H](CCl)CC1:

| conformer | shape | relative energy (kcal/mol) |
| --- | --- | --- |
| 1 | C1-O2-C3-O4 -1°; O2-C3-C5-C6 -74°; C7-C8-C9-Cl10 -64°; C3 on C5 equatorial; C9 on C8 equatorial | 0.00 |
| 2 | C1-O2-C3-O4 1°; O2-C3-C5-C6 -163°; C7-C8-C9-Cl10 -64°; C3 on C5 equatorial; C9 on C8 equatorial | 0.12 |
| 3 | C1-O2-C3-O4 -1°; O2-C3-C5-C6 -77°; C7-C8-C9-Cl10 63°; C3 on C5 equatorial; C9 on C8 equatorial | 0.22 |
| 4 | C1-O2-C3-O4 0°; O2-C3-C5-C6 57°; C7-C8-C9-Cl10 63°; C3 on C5 equatorial; C9 on C8 equatorial | 0.99 |
| 5 | C1-O2-C3-O4 1°; O2-C3-C5-C6 -163°; C7-C8-C9-Cl10 -180° | 5.67 |

NN(c1nnno1)[C@H](O)NC(=O)c1csnn1:

| conformer | shape | relative energy (kcal/mol) |
| --- | --- | --- |
| 1 | H18-N1-N2-C3 117°; N1-N2-C3-N4 -177°; N1-N2-C8-O9 -138°; N2-C8-O9-H21 -54°; N2-C8-N10-C11 -66°; hydrogen bond N1-H···O12 2.07 Å; hydrogen bond O9-H···N4 1.99 Å | 0.00 |
| 2 | H18-N1-N2-C3 52°; N1-N2-C3-N4 13°; N1-N2-C8-O9 70°; N2-C8-O9-H21 175°; N2-C8-N10-C11 -177°; hydrogen bond O9-H···O12 2.26 Å | 0.19 |
| 3 | H18-N1-N2-C3 -111°; N1-N2-C3-N4 167°; N1-N2-C8-O9 31°; N2-C8-O9-H21 -78°; N2-C8-N10-C11 74°; hydrogen bond N1-H···O12 2.27 Å; hydrogen bond O9-H···O12 1.98 Å | 0.54 |
| 4 | H18-N1-N2-C3 -58°; N1-N2-C3-N4 -10°; N1-N2-C8-O9 27°; N2-C8-O9-H21 -24°; N2-C8-N10-C11 48°; hydrogen bond N1-H···O12 2.15 Å | 0.86 |
| 5 | H18-N1-N2-C3 -81°; N1-N2-C3-N4 13°; N1-N2-C8-O9 63°; N2-C8-O9-H21 -74°; N2-C8-N10-C11 -141° | 2.13 |

C=C(C)C(=O)COC(F)(F)F:

| conformer | shape | relative energy (kcal/mol) |
| --- | --- | --- |
| 1 | C1-C2-C4-O5 164°; C2-C4-C6-O7 -44°; C4-C6-O7-C8 -77°; C6-O7-C8-F9 56° | 0.00 |
| 2 | C1-C2-C4-O5 169°; C2-C4-C6-O7 -57°; C4-C6-O7-C8 176°; C6-O7-C8-F9 -62° | 0.22 |
| 3 | C1-C2-C4-O5 180°; C2-C4-C6-O7 -180°; C4-C6-O7-C8 180°; C6-O7-C8-F9 60° | 0.25 |
| 4 | C1-C2-C4-O5 179°; C2-C4-C6-O7 -179°; C4-C6-O7-C8 -97°; C6-O7-C8-F9 -68° | 0.28 |
| 5 | C1-C2-C4-O5 -29°; C2-C4-C6-O7 -44°; C4-C6-O7-C8 -82°; C6-O7-C8-F9 -64° | 2.09 |